Computed conformers (isolated molecules, atoms numbered as in the SMILES, hydrogens last, ±0.1 kcal/mol):

CS(=O)(=O)[C@@H]1C(=O)OC[C@@H]1N

conformer: shape | ΔE (kcal/mol)
1: C1-S2-C5-C6 -55°; C9-C10-N11-H19 178° | 0.00
2: C1-S2-C5-C6 -70°; C9-C10-N11-H19 177° | 1.32
3: C1-S2-C5-C6 33°; C9-C10-N11-H19 56°; hydrogen bond N11-H···O3 2.26 Å | 1.45
4: C1-S2-C5-C6 -59°; C9-C10-N11-H19 -60° | 2.94
5: C1-S2-C5-C6 31°; C9-C10-N11-H19 -174° | 3.41

CS(=O)(=O)[C@@H]1C(=O)OC[C@H]1N

1: C1-S2-C5-C6 -65°; C9-C10-N11-H19 174° | 0.00
2: C1-S2-C5-C6 -65°; C9-C10-N11-H19 -71° | 1.09
3: C1-S2-C5-C6 38°; C9-C10-N11-H19 -178° | 2.50
4: C1-S2-C5-C6 -170°; C9-C10-N11-H19 -66° | 5.28
5: C1-S2-C5-C6 178°; C9-C10-N11-H19 -72° | 6.19

CN[C@@H](NO)c1c(C)ccc2nc(C#CNO)ccc12

1: C1-N2-C3-N4 174°; N2-C3-N4-O5 -53°; C3-N4-O5-H27 -124°; N2-C3-C6-C7 135°; C15-N16-O17-H34 113° | 0.00
2: C1-N2-C3-N4 174°; N2-C3-N4-O5 -74°; C3-N4-O5-H27 131°; N2-C3-C6-C7 125°; C15-N16-O17-H34 113° | 0.16
3: C1-N2-C3-N4 108°; N2-C3-N4-O5 -71°; C3-N4-O5-H27 113°; N2-C3-C6-C7 122°; C15-N16-O17-H34 117° | 1.14
4: C1-N2-C3-N4 77°; N2-C3-N4-O5 -174°; C3-N4-O5-H27 127°; N2-C3-C6-C7 128°; C15-N16-O17-H34 -113° | 1.36
5: C1-N2-C3-N4 176°; N2-C3-N4-O5 -175°; C3-N4-O5-H27 126°; N2-C3-C6-C7 130°; C15-N16-O17-H34 -113° | 1.48